**Conformers (calculated, isolated molecules, atoms numbered as in the SMILES, hydrogens last, ±0.4 kJ/mol)**

C=Cc1cccc(C(=O)OCC(C)C)c1

conformer  shape                                                                                                relative energy (kJ/mol)
1          C1-C2-C3-C4 177°; C6-C7-C8-O9 178°; C7-C8-O10-C11 179°; C8-O10-C11-C12 -180°; O10-C11-C12-C13 -176°  0.00
2          C1-C2-C3-C4 175°; C6-C7-C8-O9 -1°; C7-C8-O10-C11 -179°; C8-O10-C11-C12 178°; O10-C11-C12-C13 -61°    0.04
3          C1-C2-C3-C4 -6°; C6-C7-C8-O9 180°; C7-C8-O10-C11 179°; C8-O10-C11-C12 -179°; O10-C11-C12-C13 -176°   0.13
4          C1-C2-C3-C4 -9°; C6-C7-C8-O9 -4°; C7-C8-O10-C11 -179°; C8-O10-C11-C12 173°; O10-C11-C12-C13 175°     0.49
5          C1-C2-C3-C4 -13°; C6-C7-C8-O9 -3°; C7-C8-O10-C11 -180°; C8-O10-C11-C12 176°; O10-C11-C12-C13 -63°    1.42

C=Cc1cccc(C(=O)OCC(F)(F)F)c1

conformer  shape                                                                                                relative energy (kJ/mol)
1          C1-C2-C3-C4 -175°; C6-C7-C8-O9 1°; C7-C8-O10-C11 179°; C8-O10-C11-C12 -179°; O10-C11-C12-F13 -61°    0.00
2          C1-C2-C3-C4 -174°; C6-C7-C8-O9 -177°; C7-C8-O10-C11 -179°; C8-O10-C11-C12 180°; O10-C11-C12-F13 62°  0.07
3          C1-C2-C3-C4 5°; C6-C7-C8-O9 -180°; C7-C8-O10-C11 -179°; C8-O10-C11-C12 -179°; O10-C11-C12-F13 61°    0.12
4          C1-C2-C3-C4 -2°; C6-C7-C8-O9 1°; C7-C8-O10-C11 -180°; C8-O10-C11-C12 -177°; O10-C11-C12-F13 62°      0.25

C=Cc1cccc(C(=O)OCC(N)=O)c1

conformer  shape                                                                                              relative energy (kJ/mol)
1          C1-C2-C3-C4 -173°; C6-C7-C8-O9 174°; C7-C8-O10-C11 180°; C8-O10-C11-C12 168°; O10-C11-C12-N13 -7°  0.00
2          C1-C2-C3-C4 -165°; C6-C7-C8-O9 8°; C7-C8-O10-C11 -179°; C8-O10-C11-C12 -167°; O10-C11-C12-N13 9°   0.11
3          C1-C2-C3-C4 -7°; C6-C7-C8-O9 173°; C7-C8-O10-C11 179°; C8-O10-C11-C12 167°; O10-C11-C12-N13 -10°   0.14
4          C1-C2-C3-C4 2°; C6-C7-C8-O9 177°; C7-C8-O10-C11 -179°; C8-O10-C11-C12 90°; O10-C11-C12-N13 6°      0.23
5          C1-C2-C3-C4 174°; C6-C7-C8-O9 -3°; C7-C8-O10-C11 -180°; C8-O10-C11-C12 89°; O10-C11-C12-N13 7°     0.30

C=Cc1cccc(C(=O)OCC2CC2)c1

conformer  shape                                                                                                 relative energy (kJ/mol)
1          C1-C2-C3-C4 7°; C6-C7-C8-O9 -179°; C7-C8-O10-C11 -178°; C8-O10-C11-C12 96°; O10-C11-C12-C13 -152°     0.00
2          C1-C2-C3-C4 169°; C6-C7-C8-O9 -1°; C7-C8-O10-C11 -180°; C8-O10-C11-C12 -78°; O10-C11-C12-C13 -144°    0.13
3          C1-C2-C3-C4 10°; C6-C7-C8-O9 -2°; C7-C8-O10-C11 -180°; C8-O10-C11-C12 94°; O10-C11-C12-C13 -155°      0.20
4          C1-C2-C3-C4 -177°; C6-C7-C8-O9 179°; C7-C8-O10-C11 -180°; C8-O10-C11-C12 -178°; O10-C11-C12-C13 152°  0.28
5          C1-C2-C3-C4 -12°; C6-C7-C8-O9 -4°; C7-C8-O10-C11 180°; C8-O10-C11-C12 179°; O10-C11-C12-C13 82°       0.75

C=Cc1cccc(C(=O)OCCl)c1

conformer  shape                                                                          relative energy (kJ/mol)
1          C1-C2-C3-C4 -169°; C6-C7-C8-O9 3°; C7-C8-O10-C11 -178°; C8-O10-C11-Cl12 86°    0.00
2          C1-C2-C3-C4 180°; C6-C7-C8-O9 178°; C7-C8-O10-C11 180°; C8-O10-C11-Cl12 -180°  5.67
3          C1-C2-C3-C4 2°; C6-C7-C8-O9 -180°; C7-C8-O10-C11 -180°; C8-O10-C11-Cl12 180°   5.75
4          C1-C2-C3-C4 -169°; C6-C7-C8-O9 -1°; C7-C8-O10-C11 -180°; C8-O10-C11-Cl12 177°  5.75
5          C1-C2-C3-C4 5°; C6-C7-C8-O9 0°; C7-C8-O10-C11 180°; C8-O10-C11-Cl12 -178°      5.92

C=Cc1cccc(C(=O)OCNC(C)=O)c1

conformer  shape                                                                                               relative energy (kJ/mol)
1          C1-C2-C3-C4 175°; C6-C7-C8-O9 178°; C7-C8-O10-C11 180°; C8-O10-C11-N12 -68°; O10-C11-N12-C13 -89°   0.00
2          C1-C2-C3-C4 -178°; C6-C7-C8-O9 -176°; C7-C8-O10-C11 -180°; C8-O10-C11-N12 69°; O10-C11-N12-C13 88°  0.04
3          C1-C2-C3-C4 -175°; C6-C7-C8-O9 -177°; C7-C8-O10-C11 -180°; C8-O10-C11-N12 68°; O10-C11-N12-C13 91°  0.10
4          C1-C2-C3-C4 -3°; C6-C7-C8-O9 4°; C7-C8-O10-C11 180°; C8-O10-C11-N12 69°; O10-C11-N12-C13 88°        0.38
5          C1-C2-C3-C4 3°; C6-C7-C8-O9 -3°; C7-C8-O10-C11 179°; C8-O10-C11-N12 -69°; O10-C11-N12-C13 -87°      0.38